## Calculated reaction enthalpies from bond strengths (isolated molecules, 298.15 K, bond dissociation enthalpies in kJ/mol, ±2 kJ/mol)

NNC1CC1C(F)(F)F + methane, C → CC1CC1C(F)(F)F + hydrazine, NN: ΔH 1.5 kJ/mol
  broken: C-N in NNC1CC1C(F)(F)F 325.6, C-H in methane, C 438.0
  formed: C-C in CC1CC1C(F)(F)F 418.3, N-H in hydrazine, NN 343.8

C=C(Br)COC=CO + hydrogen bromide, Br → bromine, BrBr + C=CCOC=CO: ΔH 50.1 kJ/mol
  broken: Br-C in C=C(Br)COC=CO 331.8, Br-H in hydrogen bromide, Br 364.7
  formed: Br-Br in bromine, BrBr 192.5, C-H in C=CCOC=CO 453.9